# Calculated bond dissociation enthalpies of CC(C)(C)C(N)C(=O)OCBr (isolated molecules, 298.15 K, some bonds left out, ±0.5 kcal/mol)

bond  radicals formed                                  bond dissociation enthalpy (kcal/mol)
N-H   CC(C)(C)C([NH])C(=O)OCBr + [H] (hydrogen atom)   103.4
C-H   [CH2]C(C)(C)C(N)C(=O)OCBr + [H] (hydrogen atom)  102.5
C-H   CC(C)(C)C(N)C(=O)O[CH]Br + [H] (hydrogen atom)   99.6
C-O   CC(C)(C)C(N)[C]=O + [O]CBr                       95.8
C-C   CC(C)(C)[CH]N + O=[C]OCBr                        87.9
C-C   [CH3] (methyl radical) + C[C](C)C(N)C(=O)OCBr    86.9
C-N   CC(C)(C)[CH]C(=O)OCBr + [NH2] (amino radical)    82.5
C-H   CC(C)(C)[C](N)C(=O)OCBr + [H] (hydrogen atom)    79.9
C-Br  [CH2]OC(=O)C(N)C(C)(C)C + [Br] (bromine atom)    68.3
C-C   C[C](C)C (tert-butyl radical) + N[CH]C(=O)OCBr   66.4